Effects of one substituent, computed (gas phase, 298.15 K, from a machine-learned potential, ±0.6 kcal/mol):

Bond dissociation enthalpy:

substituent: molecule, product, bond dissociation enthalpy (kcal/mol)
carbamoyl: CC(C)c1ccc(C(N)=O)[nH]1, CC(C)c1c[c]c(C(N)=O)[nH]1 + [H], 118.4
tert-butyl: CC(C)c1ccc(C(C)(C)C)[nH]1, CC(C)c1c[c]c(C(C)(C)C)[nH]1 + [H], 118.7
phenyl: CC(C)c1ccc(-c2ccccc2)[nH]1, CC(C)c1c[c]c(-c2ccccc2)[nH]1 + [H], 118.8
isopropyl: CC(C)c1ccc(C(C)C)[nH]1, CC(C)c1[c]cc(C(C)C)[nH]1 + [H], 118.9
acetyl: CC(=O)c1ccc(C(C)C)[nH]1, CC(=O)c1[c]cc(C(C)C)[nH]1 + [H], 119.0
ethyl: CCc1ccc(C(C)C)[nH]1, CCc1[c]cc(C(C)C)[nH]1 + [H], 119.1
aminomethyl: CC(C)c1ccc(CN)[nH]1, CC(C)c1c[c]c(CN)[nH]1 + [H], 119.1
cyclopropyl: CC(C)c1ccc(C2CC2)[nH]1, CC(C)c1c[c]c(C2CC2)[nH]1 + [H], 119.1
benzyl: CC(C)c1ccc(Cc2ccccc2)[nH]1, CC(C)c1c[c]c(Cc2ccccc2)[nH]1 + [H], 119.1
methyl: Cc1ccc(C(C)C)[nH]1, Cc1[c]cc(C(C)C)[nH]1 + [H], 119.1
hydroxymethyl: CC(C)c1ccc(CO)[nH]1, CC(C)c1c[c]c(CO)[nH]1 + [H], 119.2
H: CC(C)c1ccc[nH]1, CC(C)c1c[c]c[nH]1 + [H], 119.2
amino: CC(C)c1ccc(N)[nH]1, CC(C)c1c[c]c(N)[nH]1 + [H], 119.2
vinyl: C=Cc1ccc(C(C)C)[nH]1, C=Cc1[c]cc(C(C)C)[nH]1 + [H], 119.3
dimethylamino: CC(C)c1ccc(N(C)C)[nH]1, CC(C)c1c[c]c(N(C)C)[nH]1 + [H], 119.3
formyl: CC(C)c1ccc(C=O)[nH]1, CC(C)c1c[c]c(C=O)[nH]1 + [H], 119.5
methylthio: CSc1ccc(C(C)C)[nH]1, CSc1[c]cc(C(C)C)[nH]1 + [H], 119.5
mercapto: CC(C)c1ccc(S)[nH]1, CC(C)c1c[c]c(S)[nH]1 + [H], 119.7
acetamido: CC(=O)Nc1ccc(C(C)C)[nH]1, CC(=O)Nc1[c]cc(C(C)C)[nH]1 + [H], 119.8
ethynyl: C#Cc1ccc(C(C)C)[nH]1, C#Cc1[c]cc(C(C)C)[nH]1 + [H], 119.9
methoxycarbonyl: COC(=O)c1ccc(C(C)C)[nH]1, COC(=O)c1[c]cc(C(C)C)[nH]1 + [H], 119.9
methoxy: COc1ccc(C(C)C)[nH]1, COc1[c]cc(C(C)C)[nH]1 + [H], 120.0
hydroxy: CC(C)c1ccc(O)[nH]1, CC(C)c1c[c]c(O)[nH]1 + [H], 120.1
carboxy: CC(C)c1ccc(C(=O)O)[nH]1, CC(C)c1c[c]c(C(=O)O)[nH]1 + [H], 120.1
trifluoromethyl: CC(C)c1ccc(C(F)(F)F)[nH]1, CC(C)c1c[c]c(C(F)(F)F)[nH]1 + [H], 120.1
cyano: CC(C)c1ccc(C#N)[nH]1, CC(C)c1c[c]c(C#N)[nH]1 + [H], 120.3
methylsulfonyl: CC(C)c1ccc(S(C)(=O)=O)[nH]1, CC(C)c1c[c]c(S(C)(=O)=O)[nH]1 + [H], 120.4
bromo: CC(C)c1ccc(Br)[nH]1, CC(C)c1c[c]c(Br)[nH]1 + [H], 120.4
chloro: CC(C)c1ccc(Cl)[nH]1, CC(C)c1c[c]c(Cl)[nH]1 + [H], 120.6
acetoxy: CC(=O)Oc1ccc(C(C)C)[nH]1, CC(=O)Oc1[c]cc(C(C)C)[nH]1 + [H], 120.6
fluoro: CC(C)c1ccc(F)[nH]1, CC(C)c1c[c]c(F)[nH]1 + [H], 121.1
nitro: CC(C)c1ccc([N+](=O)[O-])[nH]1, CC(C)c1c[c]c([N+](=O)[O-])[nH]1 + [H], 121.4

substituent: molecule, product, bond dissociation enthalpy (kcal/mol)
cyclopropyl: CSCNCC1CC1, CS[CH]NCC1CC1 + [H], 88.7
acetamido: CSCNCNC(C)=O, CS[CH]NCNC(C)=O + [H], 89.0
aminomethyl: CSCNCCN, CS[CH]NCCN + [H], 89.1
tert-butyl: CSCNCC(C)(C)C, CS[CH]NCC(C)(C)C + [H], 89.2
amino: CSCNCN, CS[CH]NCN + [H], 89.2
H: CNCSC, CN[CH]SC + [H], 89.3
methylsulfonyl: CSCNCS(C)(=O)=O, CS[CH]NCS(C)(=O)=O + [H], 89.3
methyl: CCNCSC, CCN[CH]SC + [H], 89.3
phenyl: CSCNCc1ccccc1, CS[CH]NCc1ccccc1 + [H], 89.3
hydroxy: CSCNCO, CS[CH]NCO + [H], 89.6
dimethylamino: CSCNCN(C)C, CS[CH]NCN(C)C + [H], 89.6
isopropyl: CSCNCC(C)C, CS[CH]NCC(C)C + [H], 89.6
methylthio: CSCNCSC, CS[CH]NCSC + [H], 89.6
hydroxymethyl: CSCNCCO, CS[CH]NCCO + [H], 89.7
methoxy: COCNCSC, COCN[CH]SC + [H], 89.7
benzyl: CSCNCCc1ccccc1, CS[CH]NCCc1ccccc1 + [H], 89.8
vinyl: C=CCNCSC, C=CCN[CH]SC + [H], 89.8
acetoxy: CSCNCOC(C)=O, CS[CH]NCOC(C)=O + [H], 89.9
carbamoyl: CSCNCC(N)=O, CS[CH]NCC(N)=O + [H], 90.1
trifluoromethyl: CSCNCC(F)(F)F, CS[CH]NCC(F)(F)F + [H], 90.3
ethyl: CCCNCSC, CCCN[CH]SC + [H], 90.4
acetyl: CSCNCC(C)=O, CS[CH]NCC(C)=O + [H], 90.5
ethynyl: C#CCNCSC, C#CCN[CH]SC + [H], 90.6
formyl: CSCNCC=O, CS[CH]NCC=O + [H], 90.7
bromo: CSCNCBr, CS[CH]NCBr + [H], 90.9
chloro: CSCNCCl, CS[CH]NCCl + [H], 91.1
fluoro: CSCNCF, CS[CH]NCF + [H], 91.3
methoxycarbonyl: COC(=O)CNCSC, COC(=O)CN[CH]SC + [H], 91.3
mercapto: CSCNCS, CS[CH]NCS + [H], 91.3
nitro: CSCNC[N+](=O)[O-], CS[CH]NC[N+](=O)[O-] + [H], 91.4
cyano: CSCNCC#N, CS[CH]NCC#N + [H], 91.6
carboxy: CSCNCC(=O)O, CS[CH]NCC(=O)O + [H], 92.0

Oxime formation with NO:

substituent: molecule, product, reaction enthalpy (kcal/mol)
carboxy: CS(=O)(=O)CC(=O)C(=O)O, CS(=O)(=O)CC(=NO)C(=O)O + O, -15.5
H: CS(=O)(=O)CC=O, CS(=O)(=O)CC=NO + O, -15.0
chloromethyl: CS(=O)(=O)CC(=O)CCl, CS(=O)(=O)CC(CCl)=NO + O, -13.8
propargyl: C#CCC(=O)CS(C)(=O)=O, C#CCC(CS(C)(=O)=O)=NO + O, -11.6
phenyl: CS(=O)(=O)CC(=O)c1ccccc1, CS(=O)(=O)CC(=NO)c1ccccc1 + O, -11.0
4-methylphenyl: Cc1ccc(C(=O)CS(C)(=O)=O)cc1, Cc1ccc(C(CS(C)(=O)=O)=NO)cc1 + O, -10.7
ethyl: CCC(=O)CS(C)(=O)=O, CCC(CS(C)(=O)=O)=NO + O, -10.6